Bonds broken and formed (computed, gas phase, 298.15 K, bond dissociation enthalpies in kJ/mol, ±2 kJ/mol)

CC(=O)NCCCC=O + hydrogen chloride, Cl -> O=CCCCl + N-methylacetamide, CNC(C)=O
Broken: C-C in CC(=O)NCCCC=O 355, Cl-H in hydrogen chloride, Cl 431
Formed: C-Cl in O=CCCCl 351, C-H in N-methylacetamide, CNC(C)=O 392
ΔH = 786 - 743 = 43 kJ/mol